Computed acidities (gas phase, 298.15 K, ±0.02 eV)

O=C1C(CO)CCC1c1cccs1

ion formed	atom	deprotonation enthalpy (eV)
O=C1[C-](c2cccs2)CCC1CO	C	14.573
O=C1[C-](CO)CCC1c1cccs1	C	15.208
O=C1C(C[O-])CCC1c1cccs1	O	15.685

O=C1C(Cc2ccccc2)CCC1c1ccco1

ion formed	atom	deprotonation enthalpy (eV)
O=C1[C-](c2ccco2)CCC1Cc1ccccc1	C	14.923
O=C1[C-](Cc2ccccc2)CCC1c1ccco1	C	15.356

O=C1C(Cl)CCC1C(F)F

ion formed	atom	deprotonation enthalpy (eV)
O=C1[C-](C(F)F)CCC1Cl	C	14.803
O=C1[C-](Cl)CCC1C(F)F	C	15.037

O=C1C(Cl)CCC1c1cccs1

ion formed	atom	deprotonation enthalpy (eV)
O=C1[C-](c2cccs2)CCC1Cl	C	14.624
O=C1[C-](Cl)CCC1c1cccs1	C	15.171

O=C1C(OC(F)(F)F)CCC1c1cccs1

ion formed	atom	deprotonation enthalpy (eV)
O=C1[C-](c2cccs2)CCC1OC(F)(F)F	C	14.466
O=C1[C-](OC(F)(F)F)CCC1c1cccs1	C	15.020

O=C1C(S)CCC1CCO

ion formed	atom	deprotonation enthalpy (eV)
O=C1C([S-])CCC1CCO	S	14.584
O=C1[C-](S)CCC1CCO	C	14.853
O=C1[C-](CCO)CCC1S	C	14.897

O=C1C(S)CCC1CCl

ion formed	atom	deprotonation enthalpy (eV)
O=C1C([S-])CCC1CCl	S	14.572
O=C1[C-](S)CCC1CCl	C	15.062

O=C1C(c2ccccc2)CCC1C1CCC1

ion formed	atom	deprotonation enthalpy (eV)
O=C1[C-](c2ccccc2)CCC1C1CCC1	C	14.971
O=C1[C-](C2CCC2)CCC1c1ccccc1	C	15.491